## Bonds broken and formed (computed, isolated molecules, 298.15 K, bond dissociation enthalpies in kJ/mol, machine-learned potential, ±2 kJ/mol)

NCc1ccnc(O)c1 + ClCl -> NC(Cl)c1ccnc(O)c1 + Cl; broken C-H in NCc1ccnc(O)c1 331.4, Cl-Cl in ClCl 242.0; formed C-Cl in NC(Cl)c1ccnc(O)c1 282.0, H-Cl in Cl 431.1; ΔH 573.4 - 713.1 = -139.7 kJ/mol

OB(O)c1ccnc(O)c1 + O -> OO + OB(O)c1ccncc1; broken O-C in OB(O)c1ccnc(O)c1 480.6, O-H in O 496.4; formed O-O in OO 209.5, C-H in OB(O)c1ccncc1 441.4; ΔH 977.0 - 650.9 = 326.1 kJ/mol